Bond strengths, computed (isolated molecules, 298.15 K, from a machine-learned potential, ±3 kJ/mol)

C=CCC(=O)Nc1cccc(C(C)(C)C)c1

| bond | radicals formed | bond dissociation enthalpy (kJ/mol) |
| --- | --- | --- |
| C-C | [CH]=C (vinyl radical) + [CH2]C(=O)Nc1cccc(C(C)(C)C)c1 | 406.5 |
| C-C | [CH2]C=C (allyl radical) + CC(C)(C)c1cccc(N[C]=O)c1 | 306.5 |
| C-N | C=CC[C]=O + CC(C)(C)c1cccc([NH])c1 | 353.3 |
| C-N | C=CCC([NH])=O + CC(C)(C)c1c[c]ccc1 | 468.9 |
| C-C | C=CCC(=O)Nc1c[c]ccc1 + C[C](C)C (tert-butyl radical) | 412.8 |
| C-C | C=CCC(=O)Nc1cccc([C](C)C)c1 + [CH3] (methyl radical) | 319.8 |
| C-H | [CH]=CCC(=O)Nc1cccc(C(C)(C)C)c1 + [H] (hydrogen atom) | 465.9 |
| C-H | C=[C]CC(=O)Nc1cccc(C(C)(C)C)c1 + [H] (hydrogen atom) | 452.5 |
| C-H | C=C[CH]C(=O)Nc1cccc(C(C)(C)C)c1 + [H] (hydrogen atom) | 353.0 |
| N-H | C=CCC(=O)[N]c1cccc(C(C)(C)C)c1 + [H] (hydrogen atom) | 409.7 |
| C-H | C=CCC(=O)Nc1[c]ccc(C(C)(C)C)c1 + [H] (hydrogen atom) | 474.3 |
| C-H | C=CCC(=O)Nc1c[c]cc(C(C)(C)C)c1 + [H] (hydrogen atom) | 470.6 |
| C-H | C=CCC(=O)Nc1cc[c]c(C(C)(C)C)c1 + [H] (hydrogen atom) | 468.8 |
| C-H | [CH2]C(C)(C)c1cccc(NC(=O)CC=C)c1 + [H] (hydrogen atom) | 428.2 |
| C-H | C=CCC(=O)Nc1[c]c(C(C)(C)C)ccc1 + [H] (hydrogen atom) | 467.4 |

C=CCC(=O)Nc1cccc(C(C)=O)c1

| bond | radicals formed | bond dissociation enthalpy (kJ/mol) |
| --- | --- | --- |
| C-C | [CH]=C (vinyl radical) + [CH2]C(=O)Nc1cccc(C(C)=O)c1 | 406.7 |
| C-C | [CH2]C=C (allyl radical) + CC(=O)c1cccc(N[C]=O)c1 | 308.7 |
| C-N | C=CC[C]=O + CC(=O)c1cccc([NH])c1 | 356.7 |
| C-N | C=CCC([NH])=O + CC(=O)c1c[c]ccc1 | 470.8 |
| C-C | C=CCC(=O)Nc1c[c]ccc1 + C[C]=O (acetyl radical) | 411.4 |
| C-C | C=CCC(=O)Nc1cccc([C]=O)c1 + [CH3] (methyl radical) | 357.3 |
| C-H | [CH]=CCC(=O)Nc1cccc(C(C)=O)c1 + [H] (hydrogen atom) | 468.3 |
| C-H | C=[C]CC(=O)Nc1cccc(C(C)=O)c1 + [H] (hydrogen atom) | 453.0 |
| C-H | C=C[CH]C(=O)Nc1cccc(C(C)=O)c1 + [H] (hydrogen atom) | 358.5 |
| N-H | C=CCC(=O)[N]c1cccc(C(C)=O)c1 + [H] (hydrogen atom) | 414.0 |
| C-H | C=CCC(=O)Nc1[c]ccc(C(C)=O)c1 + [H] (hydrogen atom) | 474.3 |
| C-H | C=CCC(=O)Nc1c[c]cc(C(C)=O)c1 + [H] (hydrogen atom) | 471.9 |
| C-H | C=CCC(=O)Nc1cc[c]c(C(C)=O)c1 + [H] (hydrogen atom) | 471.2 |
| C-H | [CH2]C(=O)c1cccc(NC(=O)CC=C)c1 + [H] (hydrogen atom) | 404.1 |
| C-H | C=CCC(=O)Nc1[c]c(C(C)=O)ccc1 + [H] (hydrogen atom) | 469.8 |

C=CCC(=O)Nc1cccc(C(C)C)c1

| bond | radicals formed | bond dissociation enthalpy (kJ/mol) |
| --- | --- | --- |
| C-C | [CH]=C (vinyl radical) + [CH2]C(=O)Nc1cccc(C(C)C)c1 | 406.5 |
| C-C | [CH2]C=C (allyl radical) + CC(C)c1cccc(N[C]=O)c1 | 305.1 |
| C-N | C=CC[C]=O + CC(C)c1cccc([NH])c1 | 352.3 |
| C-N | C=CCC([NH])=O + CC(C)c1c[c]ccc1 | 467.3 |
| C-C | C=CCC(=O)Nc1c[c]ccc1 + C[CH]C (isopropyl radical) | 421.4 |
| C-C | C=CCC(=O)Nc1cccc([CH]C)c1 + [CH3] (methyl radical) | 320.7 |
| C-H | [CH]=CCC(=O)Nc1cccc(C(C)C)c1 + [H] (hydrogen atom) | 467.7 |
| C-H | C=[C]CC(=O)Nc1cccc(C(C)C)c1 + [H] (hydrogen atom) | 452.5 |
| C-H | C=C[CH]C(=O)Nc1cccc(C(C)C)c1 + [H] (hydrogen atom) | 343.9 |
| N-H | C=CCC(=O)[N]c1cccc(C(C)C)c1 + [H] (hydrogen atom) | 405.1 |
| C-H | C=CCC(=O)Nc1[c]ccc(C(C)C)c1 + [H] (hydrogen atom) | 472.7 |
| C-H | C=CCC(=O)Nc1c[c]cc(C(C)C)c1 + [H] (hydrogen atom) | 470.1 |
| C-H | C=CCC(=O)Nc1cc[c]c(C(C)C)c1 + [H] (hydrogen atom) | 471.5 |
| C-H | C=CCC(=O)Nc1cccc([C](C)C)c1 + [H] (hydrogen atom) | 363.9 |
| C-H | [CH2]C(C)c1cccc(NC(=O)CC=C)c1 + [H] (hydrogen atom) | 424.5 |
| C-H | C=CCC(=O)Nc1[c]c(C(C)C)ccc1 + [H] (hydrogen atom) | 470.6 |

C=CCC(=O)Nc1cccc(C(F)(F)F)c1

| bond | radicals formed | bond dissociation enthalpy (kJ/mol) |
| --- | --- | --- |
| C-C | [CH]=C (vinyl radical) + [CH2]C(=O)Nc1cccc(C(F)(F)F)c1 | 407.3 |
| C-C | [CH2]C=C (allyl radical) + O=[C]Nc1cccc(C(F)(F)F)c1 | 309.8 |
| C-N | C=CC[C]=O + [NH]c1cccc(C(F)(F)F)c1 | 357.5 |
| C-N | C=CCC([NH])=O + FC(F)(F)c1c[c]ccc1 | 470.5 |
| C-C | C=CCC(=O)Nc1c[c]ccc1 + F[C](F)F | 462.1 |
| C-F | C=CCC(=O)Nc1cccc([C](F)F)c1 + [F] (fluorine atom) | 500.7 |
| C-H | [CH]=CCC(=O)Nc1cccc(C(F)(F)F)c1 + [H] (hydrogen atom) | 468.4 |
| C-H | C=[C]CC(=O)Nc1cccc(C(F)(F)F)c1 + [H] (hydrogen atom) | 453.2 |
| C-H | C=C[CH]C(=O)Nc1cccc(C(F)(F)F)c1 + [H] (hydrogen atom) | 361.4 |
| N-H | C=CCC(=O)[N]c1cccc(C(F)(F)F)c1 + [H] (hydrogen atom) | 412.8 |
| C-H | C=CCC(=O)Nc1[c]ccc(C(F)(F)F)c1 + [H] (hydrogen atom) | 475.7 |
| C-H | C=CCC(=O)Nc1c[c]cc(C(F)(F)F)c1 + [H] (hydrogen atom) | 473.5 |
| C-H | C=CCC(=O)Nc1cc[c]c(C(F)(F)F)c1 + [H] (hydrogen atom) | 480.7 |
| C-H | C=CCC(=O)Nc1[c]c(C(F)(F)F)ccc1 + [H] (hydrogen atom) | 479.2 |

C=CCC(=O)Nc1cccc(C(N)=O)c1

| bond | radicals formed | bond dissociation enthalpy (kJ/mol) |
| --- | --- | --- |
| C-C | [CH]=C (vinyl radical) + [CH2]C(=O)Nc1cccc(C(N)=O)c1 | 406.9 |
| C-C | [CH2]C=C (allyl radical) + NC(=O)c1cccc(N[C]=O)c1 | 309.5 |
| C-N | C=CC[C]=O + [NH]c1cccc(C(N)=O)c1 | 357.2 |
| C-N | C=CCC([NH])=O + NC(=O)c1c[c]ccc1 | 472.4 |
| C-C | C=CCC(=O)Nc1c[c]ccc1 + N[C]=O | 423.7 |
| C-N | C=CCC(=O)Nc1cccc([C]=O)c1 + [NH2] (amino radical) | 412.9 |
| C-H | [CH]=CCC(=O)Nc1cccc(C(N)=O)c1 + [H] (hydrogen atom) | 468.2 |
| C-H | C=[C]CC(=O)Nc1cccc(C(N)=O)c1 + [H] (hydrogen atom) | 453.1 |
| C-H | C=C[CH]C(=O)Nc1cccc(C(N)=O)c1 + [H] (hydrogen atom) | 345.0 |
| N-H | C=CCC(=O)[N]c1cccc(C(N)=O)c1 + [H] (hydrogen atom) | 411.5 |
| C-H | C=CCC(=O)Nc1[c]ccc(C(N)=O)c1 + [H] (hydrogen atom) | 474.1 |
| C-H | C=CCC(=O)Nc1c[c]cc(C(N)=O)c1 + [H] (hydrogen atom) | 472.5 |
| C-H | C=CCC(=O)Nc1cc[c]c(C(N)=O)c1 + [H] (hydrogen atom) | 467.5 |
| N-H | C=CCC(=O)Nc1cccc(C([NH])=O)c1 + [H] (hydrogen atom) | 464.0 |
| C-H | C=CCC(=O)Nc1[c]c(C(N)=O)ccc1 + [H] (hydrogen atom) | 461.4 |

C=CCC(=O)Nc1cccc(C2CC2)c1

| bond | radicals formed | bond dissociation enthalpy (kJ/mol) |
| --- | --- | --- |
| C-C | [CH]=C (vinyl radical) + [CH2]C(=O)Nc1cccc(C2CC2)c1 | 406.0 |
| C-C | [CH2]C=C (allyl radical) + O=[C]Nc1cccc(C2CC2)c1 | 304.5 |
| C-N | C=CC[C]=O + [NH]c1cccc(C2CC2)c1 | 352.6 |
| C-N | C=CCC([NH])=O + [c]1cccc(C2CC2)c1 | 467.4 |
| C-C | C=CCC(=O)Nc1c[c]ccc1 + [CH]1CC1 | 470.8 |
| C-H | [CH]=CCC(=O)Nc1cccc(C2CC2)c1 + [H] (hydrogen atom) | 465.8 |
| C-H | C=[C]CC(=O)Nc1cccc(C2CC2)c1 + [H] (hydrogen atom) | 452.5 |
| C-H | C=C[CH]C(=O)Nc1cccc(C2CC2)c1 + [H] (hydrogen atom) | 351.6 |
| N-H | C=CCC(=O)[N]c1cccc(C2CC2)c1 + [H] (hydrogen atom) | 409.6 |
| C-H | C=CCC(=O)Nc1[c]ccc(C2CC2)c1 + [H] (hydrogen atom) | 476.5 |
| C-H | C=CCC(=O)Nc1c[c]cc(C2CC2)c1 + [H] (hydrogen atom) | 470.3 |
| C-H | C=CCC(=O)Nc1cc[c]c(C2CC2)c1 + [H] (hydrogen atom) | 471.8 |
| C-H | C=CCC(=O)Nc1cccc([C]2CC2)c1 + [H] (hydrogen atom) | 409.8 |
| C-H | C=CCC(=O)Nc1cccc(C2[CH]C2)c1 + [H] (hydrogen atom) | 452.5 |
| C-H | C=CCC(=O)Nc1[c]c(C2CC2)ccc1 + [H] (hydrogen atom) | 471.5 |

C=CCC(=O)Nc1cccc(C=C)c1

| bond | radicals formed | bond dissociation enthalpy (kJ/mol) |
| --- | --- | --- |
| C-C | [CH]=C (vinyl radical) + [CH2]C(=O)Nc1cccc(C=C)c1 | 407.8 |
| C-C | [CH2]C=C (allyl radical) + C=Cc1cccc(N[C]=O)c1 | 307.2 |
| C-N | C=CC[C]=O + C=Cc1cccc([NH])c1 | 354.1 |
| C-N | C=CCC([NH])=O + C=Cc1c[c]ccc1 | 468.9 |
| C-C | C=CCC(=O)Nc1c[c]ccc1 + [CH]=C (vinyl radical) | 485.5 |
| C-H | [CH]=CCC(=O)Nc1cccc(C=C)c1 + [H] (hydrogen atom) | 467.1 |
| C-H | C=[C]CC(=O)Nc1cccc(C=C)c1 + [H] (hydrogen atom) | 452.6 |
| C-H | C=C[CH]C(=O)Nc1cccc(C=C)c1 + [H] (hydrogen atom) | 362.0 |
| N-H | C=CCC(=O)[N]c1cccc(C=C)c1 + [H] (hydrogen atom) | 411.6 |
| C-H | C=CCC(=O)Nc1[c]ccc(C=C)c1 + [H] (hydrogen atom) | 474.4 |
| C-H | C=CCC(=O)Nc1c[c]cc(C=C)c1 + [H] (hydrogen atom) | 472.1 |
| C-H | C=CCC(=O)Nc1cc[c]c(C=C)c1 + [H] (hydrogen atom) | 473.2 |
| C-H | C=[C]c1cccc(NC(=O)CC=C)c1 + [H] (hydrogen atom) | 439.7 |
| C-H | [CH]=Cc1cccc(NC(=O)CC=C)c1 + [H] (hydrogen atom) | 466.5 |
| C-H | C=CCC(=O)Nc1[c]c(C=C)ccc1 + [H] (hydrogen atom) | 471.0 |

C=CCC(=O)Nc1cccc(C=O)c1

| bond | radicals formed | bond dissociation enthalpy (kJ/mol) |
| --- | --- | --- |
| C-C | [CH]=C (vinyl radical) + [CH2]C(=O)Nc1cccc(C=O)c1 | 407.3 |
| C-C | [CH2]C=C (allyl radical) + O=[C]Nc1cccc(C=O)c1 | 308.0 |
| C-N | C=CC[C]=O + [NH]c1cccc(C=O)c1 | 356.3 |
| C-N | C=CCC([NH])=O + O=Cc1c[c]ccc1 | 469.3 |
| C-C | C=CCC(=O)Nc1c[c]ccc1 + [CH]=O (formyl radical) | 414.6 |
| C-H | [CH]=CCC(=O)Nc1cccc(C=O)c1 + [H] (hydrogen atom) | 466.2 |
| C-H | C=[C]CC(=O)Nc1cccc(C=O)c1 + [H] (hydrogen atom) | 453.0 |
| C-H | C=C[CH]C(=O)Nc1cccc(C=O)c1 + [H] (hydrogen atom) | 344.5 |
| N-H | C=CCC(=O)[N]c1cccc(C=O)c1 + [H] (hydrogen atom) | 411.6 |
| C-H | C=CCC(=O)Nc1[c]ccc(C=O)c1 + [H] (hydrogen atom) | 473.6 |
| C-H | C=CCC(=O)Nc1c[c]cc(C=O)c1 + [H] (hydrogen atom) | 471.1 |
| C-H | C=CCC(=O)Nc1cc[c]c(C=O)c1 + [H] (hydrogen atom) | 475.9 |
| C-H | C=CCC(=O)Nc1cccc([C]=O)c1 + [H] (hydrogen atom) | 380.5 |
| C-H | C=CCC(=O)Nc1[c]c(C=O)ccc1 + [H] (hydrogen atom) | 476.3 |